Computed positions (Å), displacements from the relaxed shape (Å), forces (eV/Å, ±0.009) and work on the way back, half of force times distance (eV), distorted molecules. Atoms in the order of the SMILES, hydrogens last

C#CCC(=O)OC(=O)CC(=C)C:

atom x y z dx dy dz Fx Fy Fz work
C1 0.536 -1.295 2.331 -0.045 -0.014 -0.126 13.597 7.242 8.286 0.879
C2 -0.360 -1.760 1.899 -0.056 0.063 0.053 -12.635 -8.076 -8.190 0.118
C3 -1.437 -2.487 1.035 -0.052 -0.029 -0.065 2.245 2.988 1.512 0.151
C4 -2.403 -1.388 0.643 0.036 0.101 0.043 -4.992 -4.234 -0.972 0.325
O5 -3.630 -1.687 0.623 -0.027 0.048 0.054 3.615 1.573 0.408 0.000
O6 -2.005 -0.233 0.187 0.002 -0.010 -0.059 -2.069 3.022 1.573 0.064
C7 -0.899 -0.048 -0.517 -0.050 0.033 -0.037 0.365 2.405 1.946 0.005
O8 -0.478 -0.947 -1.065 -0.114 0.030 0.042 3.334 -5.569 -4.194 0.362
C9 -0.317 1.290 -0.524 0.048 -0.051 -0.128 1.718 -0.043 6.756 0.390
C10 1.077 1.545 -1.049 0.114 -0.005 0.016 -9.312 -1.356 2.485 0.508
C11 1.079 2.195 -2.080 0.016 -0.090 0.092 1.580 6.362 -10.811 0.771
C12 2.049 0.955 -0.414 -0.095 0.050 -0.008 6.789 -5.732 1.787 0.473
H13 1.349 -0.888 3.012 -0.018 -0.069 0.010 -1.576 -0.710 -1.689 -0.030
H14 -1.933 -3.137 1.691 -0.024 0.049 -0.024 -0.924 -0.922 0.547 0.018
H15 -1.029 -3.017 0.171 -0.051 -0.043 -0.060 0.105 0.390 0.267 0.019
H16 -1.095 1.833 -0.822 0.043 -0.138 0.016 -2.603 3.143 -1.794 0.287
H17 -0.319 1.602 0.750 0.001 0.008 0.085 0.023 -0.895 -3.334 0.145
H18 0.269 2.720 -2.735 0.075 -0.023 -0.109 0.921 -1.370 1.986 0.058
H19 2.045 2.342 -2.665 0.027 -0.101 -0.013 -0.902 -0.113 1.037 0.013
H20 2.247 1.290 0.516 -0.015 0.012 -0.098 0.209 1.470 3.344 0.157
H21 2.985 1.121 -0.920 -0.074 0.011 0.036 0.568 -0.303 -0.395 0.030
H22 1.926 -0.143 -0.230 -0.081 0.031 0.114 -0.059 0.725 -0.556 0.018

Sum of the work: 4.759 eV. Energy above the relaxed shape: 4.657 eV

N#C[C@H]1C[C@@H]1/C=C/c1ccco1:

atom x y z dx dy dz Fx Fy Fz work
N1 -2.170 2.757 -4.027 0.005 -0.032 0.008 -0.334 0.620 -0.737 0.014
C2 -1.809 1.909 -3.339 0.009 -0.052 -0.031 -0.790 1.958 -1.576 0.030
C3 -1.358 0.994 -2.455 -0.012 0.048 -0.048 1.474 -3.349 2.951 0.160
C4 -0.055 0.198 -2.705 0.031 0.011 0.052 -0.230 -1.546 -2.170 0.068
C5 -0.061 1.221 -1.675 -0.016 0.029 -0.020 -2.023 -3.390 2.761 0.061
C6 -0.006 0.822 -0.177 -0.042 0.030 0.056 0.586 0.151 -6.544 0.193
C7 0.572 -0.287 0.119 0.039 0.089 -0.075 0.337 -2.651 4.956 0.297
C8 0.645 -0.741 1.555 0.042 0.039 -0.021 0.871 -1.270 0.356 0.010
C9 1.149 -1.902 2.179 0.041 -0.004 0.007 -2.049 3.885 0.677 0.047
C10 0.896 -1.701 3.606 -0.007 0.036 0.029 1.848 -3.452 -2.434 0.104
C11 0.331 -0.542 3.689 0.040 -0.005 -0.039 -1.468 2.474 4.043 0.114
O12 0.157 0.067 2.568 0.058 0.005 0.045 -0.257 1.307 -3.590 0.085
H13 -2.095 0.431 -1.887 0.021 0.026 -0.009 0.002 0.208 -0.212 -0.004
H14 0.400 0.476 -3.688 0.006 0.038 0.002 -0.230 -0.390 1.091 0.007
H15 -0.077 -0.929 -2.526 0.006 -0.069 -0.027 0.002 1.888 0.012 0.065
H16 0.407 2.054 -1.927 -0.012 -0.084 -0.028 2.014 3.684 -0.853 0.155
H17 -0.309 1.528 0.438 0.025 0.022 -0.056 -1.406 2.813 3.189 0.076
H18 0.906 -1.075 -0.485 -0.025 0.017 0.029 0.440 -0.421 -1.381 0.029
H19 1.599 -2.691 1.717 0.030 0.036 0.052 1.039 -1.926 -1.086 0.047
H20 1.140 -2.443 4.314 -0.034 -0.026 -0.049 0.079 -0.205 0.912 0.021
H21 0.006 0.029 4.562 0.065 0.020 -0.021 0.092 -0.388 -0.362 -0.003

Sum of the work: 1.578 eV. Energy above the relaxed shape: 1.549 eV

O=CCC(=O)O/N=C/S:

atom x y z dx dy dz Fx Fy Fz work
O1 0.091 -2.192 3.247 -0.020 -0.039 0.009 2.333 3.338 -1.864 0.097
C2 0.605 -1.202 2.643 0.083 -0.011 0.001 -7.902 -3.534 0.628 0.308
C3 -0.388 -0.279 1.746 -0.014 0.039 -0.045 3.468 -1.561 2.373 0.108
C4 0.425 0.246 0.674 0.061 0.038 0.086 -7.877 -2.488 -3.239 0.427
O5 1.489 0.555 0.578 0.008 -0.075 -0.023 7.760 2.580 0.253 0.069
O6 -0.422 0.106 -0.535 0.022 -0.021 -0.029 -0.422 -0.265 2.504 0.038
N7 0.172 0.589 -1.646 -0.020 -0.041 0.033 1.471 0.628 -0.460 0.035
C8 -0.638 0.572 -2.604 0.011 0.009 0.031 -1.041 -0.060 -1.663 0.032
S9 -0.218 1.099 -4.246 0.007 0.015 -0.009 -0.115 -0.167 0.681 0.005
H10 1.565 -0.924 2.662 -0.012 -0.041 -0.029 3.910 0.860 0.300 0.045
H11 -0.664 0.472 2.400 -0.019 -0.080 0.004 -0.429 1.890 1.387 0.069
H12 -1.258 -0.763 1.495 0.023 0.090 -0.033 -1.584 -1.380 -0.916 0.065
H13 -1.667 0.202 -2.508 -0.009 0.018 0.000 0.333 0.133 0.018 0.000
H14 1.034 1.438 -3.927 0.005 0.015 -0.016 0.095 0.026 0.000 0.000

Sum of the work: 1.298 eV. Energy above the relaxed shape: 1.312 eV

S[C@H]1C[C@@H]1[C@@H]1CO1:

atom x y z dx dy dz Fx Fy Fz work
S1 1.624 -2.340 1.037 0.000 0.000 0.000 0.022 0.017 -0.020 0.000
C2 0.285 -1.305 0.492 0.000 0.000 0.000 -0.100 0.030 -0.052 0.000
C3 -0.088 -0.067 1.261 0.000 0.000 0.000 0.182 -0.134 0.340 0.000
C4 0.655 0.055 -0.035 0.000 0.000 0.000 0.038 -0.159 1.467 0.000
C5 -0.087 0.589 -1.154 -0.044 0.028 0.094 2.743 -1.833 -4.893 0.316
C6 -0.875 1.762 -1.209 0.000 0.000 0.000 -0.849 1.442 0.550 0.000
O7 -1.467 0.458 -1.240 0.000 0.000 0.000 -1.041 -0.118 0.601 0.000
H8 1.003 -2.885 2.090 0.000 0.000 0.000 -0.012 0.014 -0.005 0.000
H9 -0.519 -1.806 -0.027 0.000 0.000 0.000 0.004 -0.010 -0.001 0.000
H10 0.456 0.136 2.170 0.000 0.000 0.000 -0.030 -0.037 0.038 0.000
H11 -1.135 0.197 1.254 0.000 0.000 0.000 0.000 0.022 -0.016 0.000
H12 1.703 0.318 0.029 0.000 0.000 0.000 -0.044 0.057 -0.109 0.000
H13 0.406 0.286 -2.197 0.000 0.000 0.000 -0.822 0.646 2.128 0.000
H14 -1.020 2.349 -2.106 0.000 0.000 0.000 0.222 -0.075 -0.012 0.000
H15 -0.985 2.283 -0.267 0.000 0.000 0.000 -0.312 0.138 -0.016 0.000

Sum of the work: 0.316 eV. Energy above the relaxed shape: 0.336 eV